C58 fullerenes with a closed shell (±4 kcal/mol), computed

cage: C58 no. 1192, C58 no. 1081, C58 no. 572, C58 no. 681, C58 no. 262, C58 no. 712, C58 no. 915, C58 no. 1185, C58 no. 289, C58 no. 467, C58 no. 546, C58 no. 944, C58 no. 396, C58 no. 608, C58 no. 857, C58 no. 956, C58 no. 282, C58 no. 425, C58 no. 247, C58 no. 862, C58 no. 441, C58 no. 121, C58 no. 741, C58 no. 838, C58 no. 685, C58 no. 131, C58 no. 51, C58 no. 450, C58 no. 339, C58 no. 78
pairs of pentagons that share an edge: 5, 6, 6, 7, 7, 7, 7, 8, 8, 8, 8, 8, 8, 8, 8, 8, 8, 9, 8, 8, 9, 9, 9, 8, 8, 10, 10, 11, 11, 11
roundness (shortest over longest axis): 0.85, 0.85, 0.71, 0.78, 0.67, 0.71, 0.75, 0.85, 0.67, 0.74, 0.77, 0.73, 0.71, 0.71, 0.74, 0.70, 0.67, 0.71, 0.61, 0.69, 0.73, 0.64, 0.73, 0.65, 0.66, 0.64, 0.61, 0.68, 0.60, 0.56
energy above the lowest C58 cage with a closed shell (kcal/mol): 25.2, 38.0, 55.7, 64.7, 65.2, 67.0, 67.5, 78.6, 80.5, 84.9, 86.7, 89.9, 90.7, 93.3, 96.5, 97.1, 100.8, 104.0, 104.7, 105.3, 108.0, 112.1, 114.0, 117.5, 121.4, 126.8, 137.5, 142.0, 168.3, 189.1

Isomers of C58 with a closed shell (from a machine-learned potential, ±0.17 eV)

| cage | pairs of pentagons that share an edge | roundness (shortest over longest axis) | energy above the lowest C58 cage with a closed shell (eV) |
| --- | --- | --- | --- |
| C58 no. 808 | 6 | 0.71 | 2.35 |
| C58 no. 933 | 7 | 0.73 | 3.11 |
| C58 no. 1158 | 7 | 0.82 | 3.11 |
| C58 no. 890 | 7 | 0.72 | 3.56 |
| C58 no. 1018 | 8 | 0.75 | 3.69 |
| C58 no. 641 | 8 | 0.74 | 3.93 |
| C58 no. 850 | 10 | 0.67 | 6.44 |
| C58 no. 64 | 11 | 0.61 | 6.51 |

Isomers of C58 with a closed shell (from a machine-learned potential, ±4 kcal/mol)

| cage | pairs of pentagons that share an edge | roundness (shortest over longest axis) | energy above the lowest C58 cage with a closed shell (kcal/mol) |
| --- | --- | --- | --- |
| C58 no. 1146 | 6 | 0.85 | 44.1 |
| C58 no. 1030 | 6 | 0.77 | 53.2 |
| C58 no. 584 | 7 | 0.78 | 61.5 |
| C58 no. 676 | 7 | 0.72 | 64.2 |
| C58 no. 1123 | 7 | 0.76 | 67.6 |
| C58 no. 829 | 7 | 0.73 | 69.3 |
| C58 no. 918 | 7 | 0.74 | 71.8 |
| C58 no. 934 | 7 | 0.70 | 80.5 |
| C58 no. 288 | 8 | 0.64 | 90.2 |
| C58 no. 796 | 8 | 0.66 | 98.0 |
| C58 no. 374 | 9 | 0.68 | 111.3 |
| C58 no. 402 | 9 | 0.67 | 114.7 |
| C58 no. 839 | 8 | 0.63 | 126.6 |
| C58 no. 785 | 9 | 0.60 | 140.7 |
| C58 no. 837 | 9 | 0.66 | 141.7 |
| C58 no. 81 | 10 | 0.58 | 151.1 |
| C58 no. 103 | 10 | 0.63 | 154.6 |
| C58 no. 520 | 9 | 0.62 | 160.4 |
| C58 no. 337 | 10 | 0.59 | 162.8 |
| C58 no. 205 | 11 | 0.55 | 177.7 |